## Calculated vibrations (gas phase, harmonic)

### C=C/C=C(/CC=C)C(=O)CC#N, C10H11NO

Frequencies (harmonic, cm-1): 34, 50, 80, 101, 119, 136, 147, 205, 239, 269, 315, 352, 370, 412, 419, 495, 549, 572, 604, 676, 702, 818, 911, 928, 940, 946, 951, 958, 961, 1003, 1026, 1032, 1060, 1096, 1161, 1210, 1234, 1252, 1320, 1326, 1334, 1361, 1386, 1450, 1456, 1461, 1487, 1628, 1675, 1689, 1753, 2309, 3024, 3058, 3065, 3105, 3131, 3146, 3147, 3157, 3222, 3242, 3248
Zero-point energy: 4.991 eV
Entropy at 298.15 K (vibrations below 60 cm^-1 counted as 60): 471.9 J/(mol K)
Rotational constants (GHz): 1.090, 0.665, 0.468

### CSC[C@H](C=O)[C@@H]1CO1, C6H10O2S

Frequencies (harmonic, cm-1): 53, 73, 77, 90, 129, 180, 198, 235, 278, 312, 392, 508, 639, 745, 766, 837, 864, 881, 906, 962, 981, 987, 1045, 1065, 1103, 1155, 1166, 1174, 1214, 1261, 1279, 1299, 1346, 1364, 1412, 1450, 1477, 1488, 1492, 1534, 1774, 2963, 3026, 3042, 3051, 3106, 3117, 3122, 3130, 3148, 3217
Zero-point energy: 4.160 eV
Entropy at 298.15 K (vibrations below 60 cm^-1 counted as 60): 432.5 J/(mol K)
Rotational constants (GHz): 1.723, 0.968, 0.645